Enthalpies of isomers of C17H17N, computed (gas phase, 298.15 K, from a machine-learned potential, ±1.2 kJ/mol)

| isomer | enthalpy above the lowest of these (kJ/mol) |
| --- | --- |
| C=C[C@@H](C#CC)C[C@@H](C=C)c1ccc(C#N)cc1 | 0 |
| C=C[C@@H](C#CC)C[C@H](C=C)c1ccc(C#N)cc1 | 2 |